Calculated bonds broken and formed (gas phase, 298.15 K, bond dissociation enthalpies in kcal/mol, from a machine-learned potential, ±0.6 kcal/mol)

NC(=O)c1cnccc1[N+](=O)[O-] + hydrogen fluoride, F -> NC(=O)c1cnc(F)cc1[N+](=O)[O-] + hydrogen, [H][H]; broken C-H in NC(=O)c1cnccc1[N+](=O)[O-] 108.6, F-H in hydrogen fluoride, F 136.3; formed C-F in NC(=O)c1cnc(F)cc1[N+](=O)[O-] 125.7, H-H in hydrogen, [H][H] 104.1; ΔH 244.9 - 229.8 = 15.1 kcal/mol

C=CCC(CO)CC(=C)C + bromine, BrBr -> C=CCC(CO)CBr + C=C(C)Br; broken C-C in C=CCC(CO)CC(=C)C 98.1, Br-Br in bromine, BrBr 46.0; formed C-Br in C=CCC(CO)CBr 71.5, C-Br in C=C(C)Br 79.0; ΔH 144.1 - 150.5 = -6.4 kcal/mol